## Geometry, computed (gas phase, Å, at the energy minimum)

### C=CC[C@H]1C=C[C@@H](C(C)C)C=C1, C12H18

Rotational constants (GHz): 1.614, 0.545, 0.493

30
C=CC[C@H]1C=C[C@@H](C(C)C)C=C1 C12H18
C -0.116 -3.966 -0.807
C 0.632 -3.463 0.173
C 1.289 -2.120 0.140
C 0.770 -1.175 1.246
C 1.614 0.061 1.315
C 1.146 1.293 1.119
C -0.283 1.612 0.796
C -0.383 2.362 -0.556
C -1.779 2.930 -0.780
C 0.040 1.489 -1.730
C -1.144 0.385 0.844
C -0.679 -0.849 1.047
H -0.571 -4.942 -0.726
H -0.288 -3.409 -1.719
H 0.778 -4.046 1.078
H 2.367 -2.240 0.277
H 1.133 -1.647 -0.832
H 0.876 -1.718 2.194
H 2.668 -0.081 1.529
H 1.827 2.136 1.174
H -0.652 2.317 1.552
H 0.315 3.202 -0.486
H -2.099 3.541 0.065
H -2.510 2.133 -0.918
H -1.801 3.552 -1.674
H 1.041 1.083 -1.585
H -0.648 0.651 -1.852
H 0.036 2.066 -2.654
H -2.210 0.525 0.709
H -1.371 -1.682 1.059

### C=CC[C@H]1C=C[C@@H](C(F)(F)F)C=C1, C10H11F3

Rotational constants (GHz): 1.559, 0.443, 0.409

24
C=CC[C@H]1C=C[C@@H](C(F)(F)F)C=C1 C10H11F3
C 2.479 -1.178 -2.366
C 2.633 -0.689 -1.137
C 1.787 0.393 -0.545
C 0.989 -0.079 0.691
C 0.326 1.089 1.352
C -0.990 1.216 1.512
C -1.972 0.174 1.065
C -2.965 0.770 0.083
F -3.889 -0.130 -0.281
F -2.380 1.210 -1.033
F -3.620 1.806 0.624
C -1.312 -1.036 0.471
C 0.007 -1.146 0.319
H 1.708 -0.800 -3.024
H 3.118 -1.962 -2.746
H 3.414 -1.093 -0.500
H 1.087 0.775 -1.290
H 2.425 1.226 -0.236
H 1.717 -0.506 1.392
H 0.976 1.881 1.704
H -1.396 2.099 1.987
H -2.593 -0.130 1.915
H -1.962 -1.843 0.162
H 0.412 -2.048 -0.121

### C=CC[C@H]1C=C[C@H](C(F)(F)F)C=C1, C10H11F3

Rotational constants (GHz): 2.078, 0.377, 0.349

24
C=CC[C@H]1C=C[C@H](C(F)(F)F)C=C1 C10H11F3
C 2.191 0.139 -3.148
C 1.222 -0.678 -2.739
C -0.042 -0.229 -2.076
C -0.173 -0.746 -0.627
C 0.898 -0.174 0.249
C 0.666 0.526 1.358
C -0.713 0.814 1.875
C -0.858 0.327 3.306
F -0.712 -0.994 3.415
F -2.063 0.637 3.804
F 0.054 0.896 4.106
C -1.794 0.234 1.011
C -1.543 -0.461 -0.096
H 3.087 -0.240 -3.618
H 2.107 1.211 -3.026
H 1.341 -1.749 -2.873
H -0.900 -0.597 -2.643
H -0.097 0.861 -2.070
H -0.041 -1.834 -0.667
H 1.921 -0.330 -0.070
H 1.494 0.920 1.933
H -0.854 1.898 1.952
H -2.816 0.408 1.323
H -2.376 -0.839 -0.678

### C=CC[C@H]1C=C[C@@H]([C@@H]2CO2)C=C1, C11H14O

Rotational constants (GHz): 2.096, 0.460, 0.424

26
C=CC[C@H]1C=C[C@@H]([C@@H]2CO2)C=C1 C11H14O
C 0.571 -0.497 3.892
C 0.510 0.664 3.241
C -0.388 0.940 2.077
C 0.390 1.259 0.783
C 1.193 0.077 0.331
C 1.057 -0.504 -0.861
C 0.082 -0.050 -1.907
C -0.869 -1.173 -2.253
C -0.587 -2.102 -3.344
O -1.549 -1.053 -3.503
C -0.689 1.161 -1.475
C -0.549 1.739 -0.282
H -0.055 -1.332 3.605
H 1.243 -0.641 4.725
H 1.157 1.478 3.553
H -1.043 0.086 1.896
H -1.026 1.799 2.307
H 1.082 2.075 1.027
H 1.913 -0.320 1.036
H 1.669 -1.364 -1.108
H 0.622 0.182 -2.833
H -1.501 -1.511 -1.437
H 0.322 -1.973 -3.919
H -1.001 -3.101 -3.324
H -1.402 1.556 -2.188
H -1.154 2.605 -0.038

### C=CC[C@H]1C=C[C@H]([C@@H]2CO2)C=C1, C11H14O

Rotational constants (GHz): 2.820, 0.421, 0.384

26
C=CC[C@H]1C=C[C@H]([C@@H]2CO2)C=C1 C11H14O
C -1.083 -3.149 2.538
C -1.821 -2.393 1.727
C -1.686 -0.909 1.594
C -1.263 -0.471 0.175
C -1.355 1.019 0.043
C -0.333 1.808 -0.287
C 1.039 1.298 -0.613
C 1.438 1.727 -2.007
C 2.820 2.072 -2.327
O 1.829 3.092 -2.156
C 1.132 -0.194 -0.491
C 0.107 -0.979 -0.159
H -0.323 -2.711 3.172
H -1.220 -4.220 2.592
H -2.571 -2.866 1.102
H -0.957 -0.532 2.313
H -2.645 -0.436 1.820
H -1.980 -0.925 -0.520
H -2.322 1.464 0.253
H -0.475 2.880 -0.353
H 1.764 1.765 0.064
H 0.799 1.362 -2.804
H 3.185 1.957 -3.339
H 3.565 2.029 -1.542
H 2.098 -0.639 -0.703
H 0.258 -2.050 -0.091

### C=CC[C@H]1C=C[C@H](C=C)C=C1, C11H14

Rotational constants (GHz): 3.151, 0.526, 0.476

25
C=CC[C@H]1C=C[C@H](C=C)C=C1 C11H14
C -0.690 -3.688 1.637
C -0.289 -2.530 2.158
C 0.718 -1.618 1.532
C 0.129 -0.238 1.170
C 1.221 0.710 0.778
C 1.271 1.359 -0.385
C 0.216 1.254 -1.450
C -0.377 2.611 -1.736
C -0.305 3.228 -2.914
C -0.865 0.284 -1.065
C -0.913 -0.361 0.101
H -0.288 -4.048 0.699
H -1.424 -4.306 2.134
H -0.718 -2.198 3.098
H 1.545 -1.459 2.230
H 1.133 -2.074 0.632
H -0.349 0.146 2.081
H 2.021 0.850 1.497
H 2.100 2.024 -0.594
H 0.685 0.909 -2.378
H -0.890 3.083 -0.905
H -0.749 4.201 -3.069
H 0.203 2.772 -3.754
H -1.653 0.131 -1.794
H -1.732 -1.043 0.297